Reaction thermochemistry (calculated, isolated molecules, 298.15 K, ±0.4 to 1 kcal/mol):

reaction                                                                                                              reaction enthalpy (kcal/mol)  Gibbs energy of reaction (kcal/mol)
O=C(O)C1CCCCC1C(F)(F)F → FC(F)(F)C1CCCCC1 (trifluoromethylcyclohexane) + O=C=O (carbon dioxide)                       -7.6                          -18.5
O=NCCC(F)F + C (methane) → CCC(F)F + CN=O                                                                             2.7                           0.6
C[Si](C)(C)CSc1nnc(C(F)(F)F)[nH]1 + ClCl (chlorine) → C[Si](C)(C)C(Cl)Sc1nnc(C(F)(F)F)[nH]1 + Cl (hydrogen chloride)  -28.3                         -27.1
CC(C)CC(=O)NCC(C)(C)C + ClCl (chlorine) → CC(C)CC(=O)NC(Cl)C(C)(C)C + Cl (hydrogen chloride)                          -31.0                         -30.3
CC(=CC(N)=O)C(=O)O + O (water) → CC(O)(CC(N)=O)C(=O)O                                                                 -15.3                         -3.6
CP(C)C=CC=NC#N + C (methane) → C=NC#N + CC=CP(C)C                                                                     13.6                          11.3
O=C(Cc1ccccc1)c1cccc(CO)c1 + CN (methylamine) → CN=C(Cc1ccccc1)c1cccc(CO)c1 + O (water)                               0.0                           1.3
Nc1cccnc1O + ClCl (chlorine) → Nc1cc(Cl)cnc1O + Cl (hydrogen chloride)                                                -28.3                         -27.8
CC#CCC(=O)OOC + C (methane) → CC#CCC + COOC=O                                                                         6.9                           4.9
COC(=O)C1CCC([N+](=O)[O-])CC1 + C (methane) → CC1CCC([N+](=O)[O-])CC1 + COC=O (methyl formate)                        8.2                           6.2
COOc1ccc(C(F)(F)F)cc1 + C (methane) → COOc1ccc(C)cc1 + FC(F)F (fluoroform)                                            6.2                           3.8
COCBr + N (ammonia) → COCN + Br (hydrogen bromide)                                                                    1.5                           2.1